**Computed geometry and vibrations (gas phase, Å, at the energy minimum)**

**OB(O)[C@H]1C[C@H]2S[C@@H](Br)S[C@@H]21, C5H8BBrO2S2**

19
OB(O)[C@H]1C[C@H]2S[C@@H](Br)S[C@@H]21 C5H8BBrO2S2
H -2.3229 -2.4465 1.1028
H -1.5404 -2.0555 3.2872
H 1.8650 1.2505 -0.0214
C 1.3517 -0.8195 0.1510
H 0.2535 3.0977 -2.5914
C 0.2012 -0.2151 1.0546
S 1.4173 0.9804 -2.3459
H -0.7301 -0.0604 -0.8697
C -0.0247 2.1143 -2.2329
S -0.6804 2.2778 -0.5522
O -0.8926 -1.4194 2.9806
H 0.6479 0.4172 1.8208
C 1.3053 0.5232 -0.6089
C -0.1471 0.5959 -0.2197
Br -1.4135 1.5313 -3.5157
O -1.6874 -1.8311 0.7366
H 2.2854 -1.0820 0.6383
H 0.9783 -1.6484 -0.4470
B -0.8663 -1.2104 1.6329

Vibrational wavenumbers, cm⁻¹: 15, 30, 84, 108, 174, 198, 240, 281, 299, 368, 418, 445, 452, 505, 521, 561, 570, 665, 686, 710, 731, 763, 863, 906, 950, 976, 1013, 1035, 1060, 1085, 1128, 1149, 1175, 1179, 1218, 1224, 1249, 1300, 1342, 1347, 1404, 1439, 1494, 3052, 3073, 3082, 3094, 3155, 3156, 3864, 3878
Zero-point energy: 3.702 eV
Entropy at 298.15 K (vibrations below 60 cm^-1 counted as 60): 455.1 J/(mol K)
Rotational constants (GHz): 1.062, 0.335, 0.302

**OB(O)[C@H]1C[C@@H]2S[C@H](Br)S[C@H]21, C5H8BBrO2S2**

19
OB(O)[C@H]1C[C@@H]2S[C@H](Br)S[C@H]21 C5H8BBrO2S2
C -0.6124 0.2029 0.4463
H 0.6552 -1.5120 1.8370
C 0.9230 -1.1859 0.8344
H -1.8624 -1.1313 -2.2682
B 0.0017 -1.2554 -1.6721
C -0.4009 2.6043 1.1735
O 1.2920 -1.3445 -2.0882
O -0.9765 -1.2026 -2.6235
H 1.8292 -1.6745 0.4910
S -1.1745 1.7694 -0.2366
H 1.3546 0.5920 -0.2692
H -1.1182 0.0789 1.4062
H 1.3601 -1.3446 -3.0462
Br -1.6802 2.8646 2.6599
C -0.3192 -1.2158 -0.1266
C 0.8695 0.3498 0.6754
S 1.0917 1.7356 1.8010
H -1.0894 -1.9448 0.1277
H -0.1432 3.6141 0.8781

Vibrational wavenumbers, cm⁻¹: 29, 41, 69, 88, 193, 208, 240, 274, 331, 400, 408, 442, 474, 520, 528, 566, 618, 667, 679, 705, 720, 788, 850, 911, 988, 1000, 1021, 1036, 1042, 1090, 1109, 1149, 1170, 1178, 1204, 1233, 1249, 1297, 1317, 1350, 1423, 1429, 1493, 3047, 3071, 3081, 3089, 3156, 3160, 3846, 3889
Zero-point energy: 3.711 eV
Entropy at 298.15 K (vibrations below 60 cm^-1 counted as 60): 454.7 J/(mol K)
Rotational constants (GHz): 1.362, 0.326, 0.293

**OB(O)[C@H]1CC[C@H](C(F)F)[C@@H]2N[C@H]21, C7H12BF2NO2**

25
OB(O)[C@H]1CC[C@H](C(F)F)[C@@H]2N[C@H]21 C7H12BF2NO2
H -2.1126 -0.5460 0.5076
H 1.3829 -0.5907 -0.2957
H 1.5061 1.9112 -3.6885
N 1.4718 0.8623 1.1829
O 0.7082 1.6866 -3.2045
H 0.2580 -2.4054 0.6169
C 0.1476 0.9549 0.5169
C 0.8328 -0.3382 0.6029
H -1.8084 -1.9730 -0.4633
F 0.4188 -2.0277 3.0878
C -1.3468 -1.0651 -0.0731
O 2.2188 1.7788 -1.4102
H -1.4300 -2.3367 2.4231
H -0.6564 1.0601 1.2309
F -1.0568 -0.4387 2.8652
H -1.8458 0.0225 -1.8720
H -0.9950 2.0126 -0.9710
H 2.2917 1.6401 -0.4522
C -0.2528 1.2119 -0.9107
C -0.6220 -1.6124 2.3187
H 1.3322 0.9591 2.1824
C -0.9465 -0.1648 -1.2869
C -0.1670 -1.4391 0.8954
B 0.9548 1.5787 -1.8672
H -0.2836 -0.7412 -1.9353

Vibrational wavenumbers, cm⁻¹: 53, 68, 92, 110, 152, 188, 247, 261, 319, 342, 364, 432, 438, 502, 518, 555, 562, 620, 654, 717, 744, 797, 829, 844, 860, 886, 932, 956, 984, 1005, 1031, 1037, 1059, 1096, 1115, 1142, 1155, 1174, 1181, 1193, 1212, 1213, 1266, 1306, 1311, 1328, 1343, 1357, 1377, 1392, 1408, 1419, 1440, 1454, 1487, 1494, 1501, 3035, 3039, 3042, 3056, 3090, 3092, 3102, 3135, 3178, 3521, 3623, 3850
Zero-point energy: 5.535 eV
Entropy at 298.15 K (vibrations below 60 cm^-1 counted as 60): 451.9 J/(mol K)
Rotational constants (GHz): 1.716, 0.473, 0.420

**OB(O)[C@H]1CC[C@H](C(F)F)[C@@H]2N[C@@H]21, C7H12BF2NO2**

25
OB(O)[C@H]1CC[C@H](C(F)F)[C@@H]2N[C@@H]21 C7H12BF2NO2
H -1.0524 1.3932 1.0479
H 0.1344 0.8876 -1.7101
C -1.1380 1.1127 -0.0040
F -3.4117 -1.7532 0.5307
C 1.3030 0.4147 0.0557
H 0.5189 2.2818 -0.7094
H -1.8982 -0.5427 -1.1502
B 2.6658 0.3414 -0.7436
H -1.8566 1.7847 -0.4709
C -2.9231 -0.4896 0.6862
O 3.5199 -0.6924 -0.5066
N -0.0399 -1.0124 1.6863
H 1.5406 0.9475 0.9863
C 0.2246 1.2295 -0.6734
O 3.0580 1.2853 -1.6513
C -0.6319 -1.3214 0.3745
H 4.3256 -0.6121 -1.0221
H 2.4051 1.9714 -1.7902
H -2.7865 -0.3107 1.7520
H -0.8681 -2.3575 0.1695
C 0.8013 -0.9556 0.4733
H 0.1426 -1.8719 2.1899
C -1.6530 -0.3206 -0.1073
F -3.8862 0.3583 0.2311
H 1.5059 -1.7677 0.3555

Vibrational wavenumbers, cm⁻¹: 31, 43, 78, 111, 152, 190, 230, 276, 289, 357, 397, 425, 446, 473, 493, 533, 547, 579, 609, 646, 661, 788, 824, 867, 882, 926, 944, 983, 997, 1026, 1030, 1037, 1083, 1098, 1109, 1118, 1135, 1164, 1182, 1210, 1233, 1234, 1260, 1289, 1296, 1328, 1351, 1371, 1388, 1395, 1402, 1418, 1426, 1439, 1472, 1495, 1501, 2990, 3005, 3038, 3044, 3058, 3105, 3108, 3159, 3170, 3521, 3851, 3886
Zero-point energy: 5.530 eV
Entropy at 298.15 K (vibrations below 60 cm^-1 counted as 60): 457.0 J/(mol K)
Rotational constants (GHz): 1.837, 0.399, 0.350